# Bond strengths of CSC1CC(N)CCC1=O, calculated (gas phase, 298.15 K, ±0.02 eV)

bond: radicals formed, bond dissociation enthalpy (eV)
C-S: [CH3] (methyl radical) + NC1CCC(=O)C([S])C1, 3.184
C-S: C[S] + NC1C[CH]C(=O)CC1, 2.824
C-N: CSC1C[CH]CCC1=O + [NH2] (amino radical), 3.770
C-H: [CH2]SC1CC(N)CCC1=O + [H] (hydrogen atom), 4.114
C-H: CS[C]1CC(N)CCC1=O + [H] (hydrogen atom), 3.628
C-H: CSC1[CH]C(N)CCC1=O + [H] (hydrogen atom), 4.281
C-H: CSC1C[C](N)CCC1=O + [H] (hydrogen atom), 3.959
N-H: CSC1CC([NH])CCC1=O + [H] (hydrogen atom), 4.385
C-H: CSC1CC(N)[CH]CC1=O + [H] (hydrogen atom), 4.319
C-H: CSC1CC(N)C[CH]C1=O + [H] (hydrogen atom), 4.062